Computed reaction enthalpies from bond strengths (isolated molecules, 298.15 K, bond dissociation enthalpies in kcal/mol, from a machine-learned potential, ±0.6 kcal/mol)

C=C(C)CC(=O)C=C(O)c1cccs1 + CCl (chloromethane) -> CC=C(O)c1cccs1 + C=C(C)CC(=O)Cl: ΔH 7.4 kcal/mol
  broken: C-C in C=C(C)CC(=O)C=C(O)c1cccs1 111.2, C-Cl in CCl (chloromethane) 83.6
  formed: C-C in CC=C(O)c1cccs1 103.3, C-Cl in C=C(C)CC(=O)Cl 84.1